## Computed effects of one substituent (gas phase, 298.15 K, ±0.6 kcal/mol)

### Bond dissociation enthalpy

substituent: molecule, product, bond dissociation enthalpy (kcal/mol)
dimethylamino: CCc1ccnc(N(C)C)n1, CCc1c[c]nc(N(C)C)n1 + [H], 105.6
isopropenyl: C=C(C)c1nccc(CC)n1, C=C(C)c1n[c]cc(CC)n1 + [H], 105.7
phenyl: CCc1ccnc(-c2ccccc2)n1, CCc1c[c]nc(-c2ccccc2)n1 + [H], 106.0
methoxy: CCc1ccnc(OC)n1, CCc1c[c]nc(OC)n1 + [H], 106.5
carboxy: CCc1ccnc(C(=O)O)n1, CCc1c[c]nc(C(=O)O)n1 + [H], 107.8

### Deprotonation enthalpy

substituent: molecule, product, deprotonation enthalpy (kcal/mol)
hydroxymethyl: CCCNC(=O)NCCO, CCCNC(=O)[N-]CCO, 351.0
formyl: CCCNC(=O)NCC=O, CCCNC(=O)[N-]CC=O, 352.4
phenyl: CCCNC(=O)NCc1ccccc1, CCCNC(=O)[N-]Cc1ccccc1, 356.0
cyclopropyl: CCCNC(=O)NCC1CC1, CCCNC(=O)[N-]CC1CC1, 359.1
dimethylamino: CCCNC(=O)NCN(C)C, CCCNC(=O)[N-]CN(C)C, 360.3